Calculated conformers of c1ccc(CS[C@H]2CC[C@@H]3NCC[C@H]3C2)cc1 (gas phase, atoms numbered as in the SMILES, hydrogens last, machine-learned potential, ±0.1 kcal/mol)

conformer: shape, energy above the lowest (kcal/mol)
1: C3-C4-C5-S6 -113°; C4-C5-S6-C7 56°; C5-S6-C7-C8 66°; S6 on C7 equatorial; N11 on C10 equatorial; C13 on C14 equatorial, 0.00
2: C3-C4-C5-S6 -113°; C4-C5-S6-C7 57°; C5-S6-C7-C8 69°; S6 on C7 equatorial; N11 on C10 equatorial; C13 on C14 equatorial, 0.15
3: C3-C4-C5-S6 114°; C4-C5-S6-C7 -56°; C5-S6-C7-C8 169°; S6 on C7 equatorial; N11 on C10 equatorial; C13 on C14 equatorial, 0.17
4: C3-C4-C5-S6 -69°; C4-C5-S6-C7 -59°; C5-S6-C7-C8 94°; S6 on C7 equatorial; N11 on C10 equatorial; C13 on C14 equatorial, 1.03
5: C3-C4-C5-S6 -59°; C4-C5-S6-C7 -63°; C5-S6-C7-C8 -51°; S6 on C7 equatorial; N11 on C10 equatorial; C13 on C14 equatorial, 1.10